**Computed conformers (gas phase, atoms numbered as in the SMILES, hydrogens last, from a machine-learned potential, ±0.1 kcal/mol)**

CN[C@H]1C[C@@H](C#CSC)c2[nH]ncc2[C@@H](OC(F)(F)F)C1

conformer	shape	energy above the lowest (kcal/mol)
1	C1-N2-C3-C4 75°; C14-C15-O16-C17 -127°; C15-O16-C17-F18 62°	0.00
2	C1-N2-C3-C4 162°; C14-C15-O16-C17 -130°; C15-O16-C17-F18 62°	0.10
3	C1-N2-C3-C4 165°; C14-C15-O16-C17 -131°; C15-O16-C17-F18 62°	0.42
4	C1-N2-C3-C4 164°; C14-C15-O16-C17 -130°; C15-O16-C17-F18 -58°	0.49
5	C1-N2-C3-C4 163°; C14-C15-O16-C17 -61°; C15-O16-C17-F18 81°; hydrogen bond N2-H···O16 2.28 Å	0.71

CN[C@@H]1C[C@H](C#CSC)c2[nH]ncc2[C@@H](OC(F)(F)F)C1

conformer	shape	energy above the lowest (kcal/mol)
1	C1-N2-C3-C4 -78°; C14-C15-O16-C17 -99°; C15-O16-C17-F18 -64°	0.00
2	C1-N2-C3-C4 -160°; C14-C15-O16-C17 -101°; C15-O16-C17-F18 -63°	0.30
3	C1-N2-C3-C4 -161°; C14-C15-O16-C17 -124°; C15-O16-C17-F18 62°	0.39
4	C1-N2-C3-C4 -71°; C14-C15-O16-C17 -97°; C15-O16-C17-F18 56°	0.64
5	C1-N2-C3-C4 -76°; C14-C15-O16-C17 -155°; C15-O16-C17-F18 172°	0.70

CN[C@H]1C[C@H](C#N)C[C@]2(CO)CCCC[C@H]12

conformer	shape	energy above the lowest (kcal/mol)
1	C1-N2-C3-C4 59°; C8-C9-C10-O11 54°; C9-C10-O11-H29 51°; hydrogen bond O11-H···N2 1.81 Å	0.00
2	C1-N2-C3-C4 70°; C8-C9-C10-O11 65°; C9-C10-O11-H29 178°; N2 on C3 equatorial; C6 on C5 axial; C10 on C9 equatorial; C12 on C9 axial; C15 on C16 equatorial; C8 on C9 equatorial; C10 on C9 axial; C3 on C16 axial	0.05
3	C1-N2-C3-C4 71°; C8-C9-C10-O11 -57°; C9-C10-O11-H29 -173°; N2 on C3 equatorial; C6 on C5 axial; C10 on C9 equatorial; C12 on C9 axial; C15 on C16 equatorial; C8 on C9 equatorial; C10 on C9 axial; C3 on C16 axial	0.70
4	C1-N2-C3-C4 -73°; C8-C9-C10-O11 -61°; C9-C10-O11-H29 73°; N2 on C3 equatorial; C6 on C5 axial; C10 on C9 equatorial; C12 on C9 axial; C15 on C16 equatorial; C8 on C9 equatorial; C10 on C9 axial; C3 on C16 axial	1.81

CN[C@H]1C[C@H](C#N)C[C@@]2(CO)CCCC[C@@H]12

conformer	shape	energy above the lowest (kcal/mol)
1	C1-N2-C3-C4 73°; C8-C9-C10-O11 -179°; C9-C10-O11-H29 174°; N2 on C3 equatorial; C6 on C5 axial; C10 on C9 axial; C12 on C9 equatorial; C15 on C16 axial; C8 on C9 axial; C10 on C9 equatorial; C3 on C16 equatorial	0.00
2	C1-N2-C3-C4 74°; C8-C9-C10-O11 58°; C9-C10-O11-H29 73°; N2 on C3 equatorial; C6 on C5 axial; C10 on C9 axial; C12 on C9 equatorial; C15 on C16 axial; C8 on C9 axial; C10 on C9 equatorial; C3 on C16 equatorial	0.49
3	C1-N2-C3-C4 177°; C8-C9-C10-O11 47°; C9-C10-O11-H29 -100°	1.65
4	C1-N2-C3-C4 68°; C8-C9-C10-O11 63°; C9-C10-O11-H29 -73°; N2 on C3 axial; C6 on C5 equatorial; C10 on C9 equatorial; C12 on C9 axial; C15 on C16 equatorial; C8 on C9 equatorial; C10 on C9 axial; C3 on C16 axial	2.63
5	C1-N2-C3-C4 68°; C8-C9-C10-O11 -61°; C9-C10-O11-H29 -88°; N2 on C3 axial; C6 on C5 equatorial; C10 on C9 equatorial; C12 on C9 axial; C15 on C16 equatorial; C8 on C9 equatorial; C10 on C9 axial; C3 on C16 axial	2.77